Reaction energies, computed (isolated molecules, 298.15 K, ±0.8 kcal/mol)

reaction: ΔH (kcal/mol); Gibbs energy of reaction (kcal/mol)
CC(=O)CCC(=O)C(=O)CC(C)=O + hydrogen cyanide (C#N) → CC(=O)CCC(O)(C#N)C(=O)CC(C)=O: -12.7; -0.1
CC(=O)NC1CCCC1S + water (O) → acetic acid (CC(=O)O) + NC1CCCC1S: 5.2; 3.8
CP(C)C(N)C(=O)NCC1CCC1 + methane (C) → methylcyclobutane (CC1CCC1) + CNC(=O)C(N)P(C)C: 5.4; 2.2
CP(C)c1cccc(O)c1C(F)(F)F + chlorine (ClCl) → CP(C)c1ccc(Cl)c(O)c1C(F)(F)F + hydrogen chloride (Cl): -28.1; -27.3
CCc1cc(-c2ccccc2)no1 + methane (C) → ethane (CC) + Cc1cc(-c2ccccc2)no1: 2.3; 1.3
OCCC1C2CC12 + chlorine (ClCl) → OCCC1C2C(Cl)C12 + hydrogen chloride (Cl): -32.1; -31.1
FC1CCN(Cc2ccccc2)C1 + chlorine (ClCl) → FC1CCN(Cc2ccccc2Cl)C1 + hydrogen chloride (Cl): -29.0; -28.3
COC(=O)CCCCBr + chlorine (ClCl) → COC(=O)CC(Cl)CCBr + hydrogen chloride (Cl): -29.8; -29.1